Deprotonation enthalpies of C#Cc1cc(-c2ccccc2)no1 (computed, isolated molecules, 298.15 K, machine-learned potential, ±0.6 kcal/mol):

{"ion_formed": "[C-]#Cc1cc(-c2ccccc2)no1", "atom": "C", "deprotonation_enthalpy_kcal_per_mol": 358.6}